Tautomers (calculated, gas phase, 298.15 K, ±0.4 kcal/mol):

tautomer A: tautomer B | ΔH (A to B) (kcal/mol) | ΔG (A to B) (kcal/mol)
C=CC1=NCC(N)=CN1: CCc1ncc(N)cn1 | -28.1 | -28.0
CC=C1N=CC(=N)CN1: CCc1ncc(N)cn1 | -30.3 | -30.2
C=CC1=NCC(=N)CN1: CCc1ncc(N)cn1 | -29.0 | -29.0
C=CC1=NC=C(N)CN1: CCc1ncc(N)cn1 | -26.7 | -26.7
OC#CC=CCCO: O=C=CC=CCCO | -31.2 | -29.6